Calculated deprotonation enthalpies (isolated molecules, 298.15 K, ±0.018 eV)

**COCC=[O+][O-]**

ion formed,atom,deprotonation enthalpy (eV)
CO[CH-]C=[O+][O-],C,14.744

**CS(=O)(=O)C=[O+][O-]**

ion formed,atom,deprotonation enthalpy (eV)
[CH2-]S(=O)(=O)C=[O+][O-],C,14.655

**NCC=[O+][O-]**

ion formed,atom,deprotonation enthalpy (eV)
N[CH-]C=[O+][O-],C,14.529